Computed electron affinities of radicals (isolated molecules, 298.15 K, ±0.4 kcal/mol)

radical: anion; electron affinity (kcal/mol)
C=C(C)C[C](O)C#N: C=C(C)C[C-](O)C#N; 27.7
C#CC[C](O)C#N: C#CC[C-](O)C#N; 30.4
C=C(C)CC([O])C#N: C=C(C)CC([O-])C#N; 69.1
C#CCC([O])C#N: C#CCC([O-])C#N; 72.4
[C]#CCC(O)C#N: [C-]#CCC(O)C#N; 86.6